Conformers (calculated, gas phase, atoms numbered as in the SMILES, hydrogens last, machine-learned potential, ±0.4 kJ/mol)

C#C[C@@H](C=C)N/C=C/CC(C)=O

conformer,shape,energy above the lowest (kJ/mol)
1,C2-C3-C4-C5 3°; C2-C3-N6-C7 63°; C3-N6-C7-C8 14°; C7-C8-C9-C10 118°; C8-C9-C10-C11 -79°,0.0
2,C2-C3-C4-C5 4°; C2-C3-N6-C7 65°; C3-N6-C7-C8 11°; C7-C8-C9-C10 -112°; C8-C9-C10-C11 82°,0.4
3,C2-C3-C4-C5 0°; C2-C3-N6-C7 63°; C3-N6-C7-C8 -143°; C7-C8-C9-C10 -115°; C8-C9-C10-C11 78°,1.9
4,C2-C3-C4-C5 140°; C2-C3-N6-C7 63°; C3-N6-C7-C8 14°; C7-C8-C9-C10 119°; C8-C9-C10-C11 -71°,3.8
5,C2-C3-C4-C5 139°; C2-C3-N6-C7 65°; C3-N6-C7-C8 11°; C7-C8-C9-C10 -112°; C8-C9-C10-C11 81°,4.2

C#C[C@@H](C=C)N/C=C/N

conformer,shape,energy above the lowest (kJ/mol)
1,C2-C3-C4-C5 2°; C2-C3-N6-C7 64°; C3-N6-C7-C8 9°; C7-C8-N9-H18 11°,0.0
2,C2-C3-C4-C5 1°; C2-C3-N6-C7 63°; C3-N6-C7-C8 -123°; C7-C8-N9-H18 138°,1.8
3,C2-C3-C4-C5 139°; C2-C3-N6-C7 65°; C3-N6-C7-C8 9°; C7-C8-N9-H18 12°,3.5
4,C2-C3-C4-C5 137°; C2-C3-N6-C7 66°; C3-N6-C7-C8 -122°; C7-C8-N9-H18 137°,5.2
5,C2-C3-C4-C5 -15°; C2-C3-N6-C7 -59°; C3-N6-C7-C8 -9°; C7-C8-N9-H18 -136°,7.4

C#C[C@@H](C=C)N/C=C\N

conformer,shape,energy above the lowest (kJ/mol)
1,C2-C3-C4-C5 -4°; C2-C3-N6-C7 -60°; C3-N6-C7-C8 169°; C7-C8-N9-H18 163°,0.0
2,C2-C3-C4-C5 136°; C2-C3-N6-C7 64°; C3-N6-C7-C8 -166°; C7-C8-N9-H18 -42°,2.7
3,C2-C3-C4-C5 -124°; C2-C3-N6-C7 177°; C3-N6-C7-C8 -152°; C7-C8-N9-H18 150°,2.9
4,C2-C3-C4-C5 118°; C2-C3-N6-C7 159°; C3-N6-C7-C8 166°; C7-C8-N9-H18 -24°,3.2
5,C2-C3-C4-C5 -125°; C2-C3-N6-C7 66°; C3-N6-C7-C8 -138°; C7-C8-N9-H18 148°,3.8

C#C[C@@H](C=C)N/C=C/OC

conformer,shape,energy above the lowest (kJ/mol)
1,C2-C3-C4-C5 1°; C2-C3-N6-C7 63°; C3-N6-C7-C8 -122°; C7-C8-O9-C10 -4°,0.0
2,C2-C3-C4-C5 3°; C2-C3-N6-C7 64°; C3-N6-C7-C8 7°; C7-C8-O9-C10 3°,1.4
3,C2-C3-C4-C5 138°; C2-C3-N6-C7 65°; C3-N6-C7-C8 7°; C7-C8-O9-C10 2°,4.9
4,C2-C3-C4-C5 -120°; C2-C3-N6-C7 -58°; C3-N6-C7-C8 -123°; C7-C8-O9-C10 -3°,6.7
5,C2-C3-C4-C5 -13°; C2-C3-N6-C7 -58°; C3-N6-C7-C8 -9°; C7-C8-O9-C10 -3°,8.2

C#C[C@@H](C=C)N/C=C/S

conformer,shape,energy above the lowest (kJ/mol)
1,C2-C3-C4-C5 1°; C2-C3-N6-C7 65°; C3-N6-C7-C8 11°; C7-C8-S9-H18 -109°,0.0
2,C2-C3-C4-C5 1°; C2-C3-N6-C7 68°; C3-N6-C7-C8 -147°; C7-C8-S9-H18 111°,2.9
3,C2-C3-C4-C5 -1°; C2-C3-N6-C7 -63°; C3-N6-C7-C8 147°; C7-C8-S9-H18 -111°,4.8
4,C2-C3-C4-C5 1°; C2-C3-N6-C7 64°; C3-N6-C7-C8 -137°; C7-C8-S9-H18 -3°,10.4
5,C2-C3-C4-C5 -2°; C2-C3-N6-C7 -60°; C3-N6-C7-C8 138°; C7-C8-S9-H18 1°,12.0

C#C[C@@H](C=C)N/C=C\S

conformer,shape,energy above the lowest (kJ/mol)
1,C2-C3-C4-C5 1°; C2-C3-N6-C7 67°; C3-N6-C7-C8 -151°; C7-C8-S9-H18 -86°,0.0
2,C2-C3-C4-C5 123°; C2-C3-N6-C7 162°; C3-N6-C7-C8 156°; C7-C8-S9-H18 78°,2.9
3,C2-C3-C4-C5 128°; C2-C3-N6-C7 -53°; C3-N6-C7-C8 -153°; C7-C8-S9-H18 -82°,3.3
4,C2-C3-C4-C5 -123°; C2-C3-N6-C7 54°; C3-N6-C7-C8 150°; C7-C8-S9-H18 84°,4.1
5,C2-C3-C4-C5 -122°; C2-C3-N6-C7 176°; C3-N6-C7-C8 155°; C7-C8-S9-H18 82°,4.8